Conformers, calculated (isolated molecules, atoms numbered as in the SMILES, hydrogens last, ±0.004 eV)

FC(F)(F)O[C@@H]1CNCC[C@@H]2CCNC[C@@H]21:

{"conformer": "1", "shape": "F1-C2-O5-C6 -59°; C2-O5-C6-C7 -95°; C10 on C11 equatorial; C6 on C16 axial", "relative_energy_ev": 0.000}
{"conformer": "2", "shape": "F1-C2-O5-C6 -64°; C2-O5-C6-C7 -96°; C10 on C11 equatorial; C6 on C16 axial", "relative_energy_ev": 0.072}
{"conformer": "3", "shape": "F1-C2-O5-C6 -61°; C2-O5-C6-C7 -106°", "relative_energy_ev": 0.119}

FC(F)(F)O[C@@H]1CNCC[C@H]2CCNC[C@@H]21:

{"conformer": "1", "shape": "F1-C2-O5-C6 -62°; C2-O5-C6-C7 -101°; C10 on C11 equatorial; C6 on C16 equatorial", "relative_energy_ev": 0.000}
{"conformer": "2", "shape": "F1-C2-O5-C6 -56°; C2-O5-C6-C7 -134°; C10 on C11 equatorial; C6 on C16 equatorial", "relative_energy_ev": 0.002}
{"conformer": "3", "shape": "F1-C2-O5-C6 -57°; C2-O5-C6-C7 -136°; C10 on C11 equatorial; C6 on C16 equatorial", "relative_energy_ev": 0.050}
{"conformer": "4", "shape": "F1-C2-O5-C6 176°; C2-O5-C6-C7 -100°", "relative_energy_ev": 0.132}

FC(F)(F)O[C@@H]1CNCC[C@H]2CCNC[C@H]21:

{"conformer": "1", "shape": "F1-C2-O5-C6 56°; C2-O5-C6-C7 -102°; C10 on C11 equatorial; C6 on C16 axial", "relative_energy_ev": 0.000}
{"conformer": "2", "shape": "F1-C2-O5-C6 -60°; C2-O5-C6-C7 -99°; C10 on C11 equatorial; C6 on C16 axial", "relative_energy_ev": 0.132}
{"conformer": "3", "shape": "F1-C2-O5-C6 164°; C2-O5-C6-C7 42°; C10 on C11 equatorial; C6 on C16 axial", "relative_energy_ev": 0.156}
{"conformer": "4", "shape": "F1-C2-O5-C6 -57°; C2-O5-C6-C7 -122°; C10 on C11 axial; C6 on C16 equatorial", "relative_energy_ev": 0.185}

C#CC[C@@H](/C=C\C(C)C)OC=C:

{"conformer": "1", "shape": "C2-C3-C4-C5 70°; C3-C4-C5-C6 -108°; C5-C6-C7-C8 118°; C3-C4-O10-C11 163°; C4-O10-C11-C12 -1°", "relative_energy_ev": 0.000}
{"conformer": "2", "shape": "C2-C3-C4-C5 176°; C3-C4-C5-C6 -101°; C5-C6-C7-C8 -124°; C3-C4-O10-C11 162°; C4-O10-C11-C12 2°", "relative_energy_ev": 0.040}
{"conformer": "3", "shape": "C2-C3-C4-C5 68°; C3-C4-C5-C6 -113°; C5-C6-C7-C8 -119°; C3-C4-O10-C11 172°; C4-O10-C11-C12 -173°", "relative_energy_ev": 0.053}
{"conformer": "4", "shape": "C2-C3-C4-C5 172°; C3-C4-C5-C6 79°; C5-C6-C7-C8 111°; C3-C4-O10-C11 163°; C4-O10-C11-C12 5°", "relative_energy_ev": 0.088}
{"conformer": "5", "shape": "C2-C3-C4-C5 -64°; C3-C4-C5-C6 95°; C5-C6-C7-C8 111°; C3-C4-O10-C11 159°; C4-O10-C11-C12 5°", "relative_energy_ev": 0.100}

CN(CC=O)c1cn[nH]c1Sc1cccc2oc(CO)nc12:

{"conformer": "1", "shape": "C1-N2-C3-C4 -72°; N2-C3-C4-O5 5°; C1-N2-C6-C7 -1°; N9-C10-S11-C12 100°; C10-S11-C12-C13 151°", "relative_energy_ev": 0.000}
{"conformer": "2", "shape": "C1-N2-C3-C4 84°; N2-C3-C4-O5 140°; C1-N2-C6-C7 179°; N9-C10-S11-C12 103°; C10-S11-C12-C13 160°; hydrogen bond O20-H···O5 1.92 Å", "relative_energy_ev": 0.049}
{"conformer": "3", "shape": "C1-N2-C3-C4 118°; N2-C3-C4-O5 174°; C1-N2-C6-C7 2°; N9-C10-S11-C12 78°; C10-S11-C12-C13 123°; hydrogen bond N9-H···N21 2.19 Å", "relative_energy_ev": 0.091}
{"conformer": "4", "shape": "C1-N2-C3-C4 165°; N2-C3-C4-O5 158°; C1-N2-C6-C7 118°; N9-C10-S11-C12 76°; C10-S11-C12-C13 113°; hydrogen bond N9-H···N21 2.28 Å", "relative_energy_ev": 0.130}
{"conformer": "5", "shape": "C1-N2-C3-C4 -76°; N2-C3-C4-O5 145°; C1-N2-C6-C7 -9°; N9-C10-S11-C12 78°; C10-S11-C12-C13 118°; hydrogen bond N9-H···N21 2.24 Å", "relative_energy_ev": 0.155}

COC(=O)C(=O)c1cnc2snnc2c1NN:

{"conformer": "1", "shape": "C1-O2-C3-O4 2°; O2-C3-C5-O6 61°; C3-C5-C7-C8 3°; C14-C15-N16-N17 0°; C15-N16-N17-H23 57°; hydrogen bond N16-H···O6 1.86 Å", "relative_energy_ev": 0.000}
{"conformer": "2", "shape": "C1-O2-C3-O4 0°; O2-C3-C5-O6 25°; C3-C5-C7-C8 -130°; C14-C15-N16-N17 -164°; C15-N16-N17-H23 111°", "relative_energy_ev": 0.204}